# Conformers, computed (gas phase, atoms numbered as in the SMILES, hydrogens last, from a machine-learned potential, ±0.4 kJ/mol)

## CC[C@@H]1C[C@H](C2CC2)CC[C@@H]1C(F)(F)F

conformer: shape | relative energy (kJ/mol)
- 1: C1-C2-C3-C4 -172°; C4-C5-C6-C7 153°; C10-C11-C12-F13 -73°; C2 on C3 equatorial; C6 on C5 equatorial; C12 on C11 axial | 0.00
- 2: C1-C2-C3-C4 -68°; C4-C5-C6-C7 153°; C10-C11-C12-F13 -74°; C2 on C3 equatorial; C6 on C5 equatorial; C12 on C11 axial | 0.90
- 3: C1-C2-C3-C4 -172°; C4-C5-C6-C7 25°; C10-C11-C12-F13 49°; C2 on C3 equatorial; C6 on C5 equatorial; C12 on C11 axial | 6.49
- 4: C1-C2-C3-C4 -67°; C4-C5-C6-C7 24°; C10-C11-C12-F13 166°; C2 on C3 equatorial; C6 on C5 equatorial; C12 on C11 axial | 7.61
- 5: C1-C2-C3-C4 40°; C4-C5-C6-C7 153°; C10-C11-C12-F13 164°; C2 on C3 equatorial; C6 on C5 equatorial; C12 on C11 axial | 10.10

## CC[C@@H]1C[C@H](C2CC2)CC[C@H]1C(F)(F)F

- 1: C1-C2-C3-C4 66°; C4-C5-C6-C7 83°; C10-C11-C12-F13 -48°; C2 on C3 equatorial; C6 on C5 equatorial; C12 on C11 equatorial | 0.00
- 2: C1-C2-C3-C4 -137°; C4-C5-C6-C7 83°; C10-C11-C12-F13 -169°; C2 on C3 equatorial; C6 on C5 equatorial; C12 on C11 equatorial | 6.43
- 3: C1-C2-C3-C4 66°; C4-C5-C6-C7 -78°; C10-C11-C12-F13 -167°; C2 on C3 equatorial; C6 on C5 equatorial; C12 on C11 equatorial | 7.01
- 4: C1-C2-C3-C4 65°; C4-C5-C6-C7 28°; C10-C11-C12-F13 -167°; C2 on C3 equatorial; C6 on C5 equatorial; C12 on C11 equatorial | 7.06
- 5: C1-C2-C3-C4 -136°; C4-C5-C6-C7 -76°; C10-C11-C12-F13 -171°; C2 on C3 equatorial; C6 on C5 equatorial; C12 on C11 equatorial | 13.55

## CC[C@@H]1C[C@H](Cc2ccccc2)CC[C@@H]1N

- 1: C1-C2-C3-C4 -179°; C4-C5-C6-C7 173°; C5-C6-C7-C8 103°; C14-C15-N16-H38 56°; C2 on C3 equatorial; C6 on C5 equatorial; N16 on C15 axial | 0.00
- 2: C1-C2-C3-C4 -69°; C4-C5-C6-C7 63°; C5-C6-C7-C8 75°; C14-C15-N16-H38 172°; C2 on C3 equatorial; C6 on C5 equatorial; N16 on C15 axial | 0.03
- 3: C1-C2-C3-C4 -69°; C4-C5-C6-C7 173°; C5-C6-C7-C8 -75°; C14-C15-N16-H38 172°; C2 on C3 equatorial; C6 on C5 equatorial; N16 on C15 axial | 0.69
- 4: C1-C2-C3-C4 -179°; C4-C5-C6-C7 64°; C5-C6-C7-C8 75°; C14-C15-N16-H38 -59°; C2 on C3 equatorial; C6 on C5 equatorial; N16 on C15 axial | 2.03
- 5: C1-C2-C3-C4 -67°; C4-C5-C6-C7 60°; C5-C6-C7-C8 -105°; C14-C15-N16-H38 -67°; C2 on C3 equatorial; C6 on C5 equatorial; N16 on C15 axial | 2.89

## CC[C@@H]1C[C@@H](F)CC[C@@H]1F

- 1: C1-C2-C3-C4 -174°; C2 on C3 equatorial; F6 on C5 axial; F10 on C9 axial | 0.00
- 2: C1-C2-C3-C4 57°; C2 on C3 equatorial; F6 on C5 axial; F10 on C9 axial | 6.69
- 3: C1-C2-C3-C4 -63°; C2 on C3 axial; F6 on C5 equatorial; F10 on C9 equatorial | 11.47
- 4: C1-C2-C3-C4 -154°; C2 on C3 axial; F6 on C5 equatorial; F10 on C9 equatorial | 15.48
- 5: C1-C2-C3-C4 -61° | 24.33